# Calculated heats of reaction (gas phase, 298.15 K, machine-learned potential, ±4 kJ/mol)

reaction	type	heat of reaction (kJ/mol)	Gibbs energy of reaction (kJ/mol)
CN(C)c1cc2ccc(C(C)(C)C)cc2o1 + ClCl (chlorine) -> CN(C)c1cc2ccc(C(C)(C)CCl)cc2o1 + Cl (hydrogen chloride)	chlorination of a saturated carbon	-121	-118
CN(C)c1cc2ccc(C(C)(C)C)cc2o1 + ClCl (chlorine) -> CN(C)c1cc2cc(Cl)c(C(C)(C)C)cc2o1 + Cl (hydrogen chloride)	chlorination of the aromatic ring	-107	-104
CN(C)c1cc2ccc(C(C)(C)C)cc2o1 + C (methane) -> CC (ethane) + CC(C)c1ccc2cc(N(C)C)oc2c1	exchange of groups with methane	16	8
CN(C)c1cc2ccc(C(C)(C)C)cc2o1 + ClCl (chlorine) -> CN(C)c1cc2ccc(C(C)(C)C)c(Cl)c2o1 + Cl (hydrogen chloride)	chlorination of the aromatic ring	-104	-101
CN(C)c1cc2ccc(C(C)(C)C)cc2o1 + ClCl (chlorine) -> CN(CCl)c1cc2ccc(C(C)(C)C)cc2o1 + Cl (hydrogen chloride)	chlorination of a saturated carbon	-136	-132
CN(C)c1cc2ccc(C(C)(C)C)cc2o1 + O[N+](=O)[O-] (nitric acid) -> CN(C)c1cc2cc([N+](=O)[O-])c(C(C)(C)C)cc2o1 + O (water)	nitration of the aromatic ring with nitric acid	-102	-96
CN(C)c1cc2ccc(C(C)(C)C)cc2o1 + O[N+](=O)[O-] (nitric acid) -> CN(C)c1cc2ccc(C(C)(C)C)c([N+](=O)[O-])c2o1 + O (water)	nitration of the aromatic ring with nitric acid	-91	-85
CN(C)c1cc2ccc(C(C)(C)C)cc2o1 + C (methane) -> CC(C)C (isobutane) + Cc1ccc2cc(N(C)C)oc2c1	exchange of groups with methane	14	1
CC(CC1CC1)CC(C)(C)C + ClCl (chlorine) -> CC(CC1CC1)C(Cl)C(C)(C)C + Cl (hydrogen chloride)	chlorination of a saturated carbon	-124	-120
CC(CC1CC1)CC(C)(C)C + ClCl (chlorine) -> CC(CC(C)(C)C)C(Cl)C1CC1 + Cl (hydrogen chloride)	chlorination of a saturated carbon	-135	-132
CC(CC1CC1)CC(C)(C)C + [H][H] (hydrogen) -> CCCCC(C)CC(C)(C)C	opening of the three-membered ring with hydrogen	-145	-111
CC(CC1CC1)CC(C)(C)C + [H][H] (hydrogen) -> CC(C)CC(C)CC(C)(C)C	opening of the three-membered ring with hydrogen	-155	-121
CC(CC1CC1)CC(C)(C)C + C (methane) -> CC(C)CC(C)(C)C + CC1CC1 (methylcyclopropane)	exchange of groups with methane	14	4
CC(CC1CC1)CC(C)(C)C + C (methane) -> CC(C)C (isobutane) + CCC(C)CC1CC1	exchange of groups with methane	13	2
CC(C)(C)C1CC(N)C(=O)O1 + ClCl (chlorine) -> CC(C)(C)C1OC(=O)C(N)C1Cl + Cl (hydrogen chloride)	chlorination of a saturated carbon	-120	-116
CC(C)(C)C1CC(N)C(=O)O1 + C (methane) -> CC(C)C (isobutane) + CC1CC(N)C(=O)O1	exchange of groups with methane	20	11
CC(C)(C)C1CC(N)C(=O)O1 + ClCl (chlorine) -> CC(C)(C)C1CC(N)(Cl)C(=O)O1 + Cl (hydrogen chloride)	chlorination of a saturated carbon	-141	-136
O=Cc1nccc(-c2ccccc2)n1 + CO (methanol) -> COC(O)c1nccc(-c2ccccc2)n1	addition of methanol to the carbonyl group	-61	-6
O=Cc1nccc(-c2ccccc2)n1 + [H][H] (hydrogen) -> OCc1nccc(-c2ccccc2)n1	hydrogenation of the C=O bond	-94	-57
O=Cc1nccc(-c2ccccc2)n1 + CN (methylamine) -> CN=Cc1nccc(-c2ccccc2)n1 + O (water)	imine formation with methylamine	-28	-23
O=Cc1nccc(-c2ccccc2)n1 + O[N+](=O)[O-] (nitric acid) -> O=Cc1nccc(-c2cccc([N+](=O)[O-])c2)n1 + O (water)	nitration of the aromatic ring with nitric acid	-125	-119
O=Cc1nccc(-c2ccccc2)n1 + O[N+](=O)[O-] (nitric acid) -> O=Cc1nc(-c2ccccc2)cc([N+](=O)[O-])n1 + O (water)	nitration of the aromatic ring with nitric acid	-109	-103
O=Cc1nccc(-c2ccccc2)n1 + NO (hydroxylamine) -> ON=Cc1nccc(-c2ccccc2)n1 + O (water)	oxime formation	-67	-57
O=Cc1nccc(-c2ccccc2)n1 + OO (hydrogen peroxide) -> O=C(O)c1nccc(-c2ccccc2)n1 + O (water)	oxidation of the C(=O)-H group with hydrogen peroxide	-365	-358
O=Cc1nccc(-c2ccccc2)n1 + O (water) -> OC(O)c1nccc(-c2ccccc2)n1	hydration of the carbonyl group	-40	9
CCOC1CCC1CN + ClCl (chlorine) -> CCOC1C(Cl)CC1CN + Cl (hydrogen chloride)	chlorination of a saturated carbon	-134	-131
CCOC1CCC1CN + ClCl (chlorine) -> CCOC1CC(Cl)C1CN + Cl (hydrogen chloride)	chlorination of a saturated carbon	-131	-129
CCOC1CCC1CN + C (methane) -> CC (ethane) + COC1CCC1CN	exchange of groups with methane	24	22
CCOC1CCC1CN + [H][H] (hydrogen) -> CCOCC(CC)CN	opening of the four-membered ring with hydrogen	-125	-93
CCOC1CCC1CN + [H][H] (hydrogen) -> CCOCCCCCN	opening of the four-membered ring with hydrogen	-119	-89
CC(=O)NCC(=O)Nc1cccc(C=O)c1 + CN (methylamine) -> CN=Cc1cccc(NC(=O)CNC(C)=O)c1 + O (water)	imine formation with methylamine	-21	-15
CC(=O)NCC(=O)Nc1cccc(C=O)c1 + ClCl (chlorine) -> CC(=O)NC(Cl)C(=O)Nc1cccc(C=O)c1 + Cl (hydrogen chloride)	chlorination of a saturated carbon	-112	-112
CC(=O)NCC(=O)Nc1cccc(C=O)c1 + O (water) -> CC(=O)NCC(=O)O + Nc1cccc(C=O)c1	hydrolysis of the C(=O)-N bond	18	6
CC(=O)NCC(=O)Nc1cccc(C=O)c1 + ClCl (chlorine) -> CC(=O)NCC(=O)Nc1cc(Cl)cc(C=O)c1 + Cl (hydrogen chloride)	chlorination of the aromatic ring	-120	-118
CC(=O)NCC(=O)Nc1cccc(C=O)c1 + C (methane) -> CC (ethane) + O=CNCC(=O)Nc1cccc(C=O)c1	exchange of groups with methane	40	39
CC(=O)NCC(=O)Nc1cccc(C=O)c1 + O (water) -> CC(=O)NCC(=O)Nc1cccc(C(O)O)c1	hydration of the carbonyl group	-12	36
CC(=O)NCC(=O)Nc1cccc(C=O)c1 + O (water) -> CC(=O)O (acetic acid) + NCC(=O)Nc1cccc(C=O)c1	hydrolysis of the C(=O)-N bond	23	14
CC(=O)NCC(=O)Nc1cccc(C=O)c1 + O[N+](=O)[O-] (nitric acid) -> CC(=O)NCC(=O)Nc1cc(C=O)ccc1[N+](=O)[O-] + O (water)	nitration of the aromatic ring with nitric acid	-112	-105
CSc1cnccc1Cc1ccccc1 + ClCl (chlorine) -> CSc1cnccc1C(Cl)c1ccccc1 + Cl (hydrogen chloride)	chlorination of a saturated carbon	-116	-112
CSc1cnccc1Cc1ccccc1 + O[N+](=O)[O-] (nitric acid) -> CSc1c(Cc2ccccc2)ccnc1[N+](=O)[O-] + O (water)	nitration of the aromatic ring with nitric acid	-111	-104
CSc1cnccc1Cc1ccccc1 + O[N+](=O)[O-] (nitric acid) -> CSc1cnc([N+](=O)[O-])cc1Cc1ccccc1 + O (water)	nitration of the aromatic ring with nitric acid	-120	-114
CSc1cnccc1Cc1ccccc1 + ClCl (chlorine) -> CSc1cncc(Cl)c1Cc1ccccc1 + Cl (hydrogen chloride)	chlorination of the aromatic ring	-119	-116
CSc1cnccc1Cc1ccccc1 + C (methane) -> CSc1cnccc1C + Cc1ccccc1 (toluene)	exchange of groups with methane	18	1
CSc1cnccc1Cc1ccccc1 + ClCl (chlorine) -> CSc1cnc(Cl)cc1Cc1ccccc1 + Cl (hydrogen chloride)	chlorination of the aromatic ring	-129	-127
CSc1cnccc1Cc1ccccc1 + OO (hydrogen peroxide) -> CS(=O)c1cnccc1Cc1ccccc1 + O (water)	oxidation of the sulfur atom with hydrogen peroxide	-208	-201
CSc1cnccc1Cc1ccccc1 + ClCl (chlorine) -> ClCSc1cnccc1Cc1ccccc1 + Cl (hydrogen chloride)	chlorination of a saturated carbon	-115	-111
O=[N+]([O-])c1cnc(CO)nc1 + C (methane) -> CO (methanol) + Cc1ncc([N+](=O)[O-])cn1	exchange of groups with methane	21	10
O=[N+]([O-])c1cnc(CO)nc1 + O[N+](=O)[O-] (nitric acid) -> O=[N+]([O-])c1cnc(CO)nc1[N+](=O)[O-] + O (water)	nitration of the aromatic ring with nitric acid	-73	-68
O=[N+]([O-])c1cnc(CO)nc1 + ClCl (chlorine) -> O=[N+]([O-])c1cnc(CO)nc1Cl + Cl (hydrogen chloride)	chlorination of the aromatic ring	-102	-100
O=[N+]([O-])c1cnc(CO)nc1 -> O=Cc1ncc([N+](=O)[O-])cn1 + [H][H] (hydrogen)	loss of hydrogen from the alcohol	99	63
O=[N+]([O-])c1cnc(CO)nc1 + ClCl (chlorine) -> O=[N+]([O-])c1cnc(C(O)Cl)nc1 + Cl (hydrogen chloride)	chlorination of a saturated carbon	-131	-127
O=[N+]([O-])c1cnc(CO)nc1 + 3 [H][H] (hydrogen) -> Nc1cnc(CO)nc1 + 2 O (water)	reduction of the nitro group with hydrogen	-474	-460